A distorted molecule, calculated positions (Å) and forces (eV/Å, ±0.009). Atoms in the order of the SMILES, hydrogens last

**C#C/C=N\CF**

Energy above the relaxed shape: 2.34 eV

atom x y z Fx Fy Fz
C1 -1.33 -1.32 1.35 5.99 1.69 -2.31
C2 -0.15 -0.99 0.89 -12.81 -3.10 4.43
C3 0.90 -0.65 0.23 9.67 0.40 -0.02
N4 1.34 0.33 -0.50 -3.90 0.57 -1.76
C5 0.10 1.03 -1.03 3.73 6.00 5.39
F6 0.55 2.06 -1.85 -0.60 -1.08 -0.02
H7 -2.27 -1.60 1.77 0.39 0.05 -0.01
H8 1.84 -1.14 0.70 -1.28 0.12 -0.80
H9 -0.60 0.46 -1.43 -2.65 -2.55 -2.25
H10 -0.45 1.68 -0.04 1.46 -2.11 -2.65

Bond to hydrogen, length, relaxed length, force on H away from its neighbour:
C1–H7 1.07 1.06 -0.36
C3–H8 1.16 1.08 -1.41
C5–H9 0.99 1.10 4.26
C5–H10 1.31 1.09 -3.67